## Calculated conformers (gas phase, atoms numbered as in the SMILES, hydrogens last, ±0.1 kcal/mol)

### O=[N+]([O-])/C=C/C=C\Oc1ccccc1

conformer: shape | energy above the lowest (kcal/mol)
1: O1-N2-C4-C5 0°; C4-C5-C6-C7 -179°; C6-C7-O8-C9 -158°; C7-O8-C9-C10 33° | 0.00
2: O1-N2-C4-C5 0°; C4-C5-C6-C7 3°; C6-C7-O8-C9 165°; C7-O8-C9-C10 -38° | 1.19

### O=[N+]([O-])/C=C/C=C/S

1: O1-N2-C4-C5 180°; C4-C5-C6-C7 -180°; C6-C7-S8-H13 0° | 0.00
2: O1-N2-C4-C5 180°; C4-C5-C6-C7 180°; C6-C7-S8-H13 179° | 0.23
3: O1-N2-C4-C5 1°; C4-C5-C6-C7 -25°; C6-C7-S8-H13 -3° | 3.36
4: O1-N2-C4-C5 179°; C4-C5-C6-C7 28°; C6-C7-S8-H13 -164° | 3.48

### O=[N+]([O-])/C=C/C=C\c1ccc(C(F)(F)F)cc1

1: O1-N2-C4-C5 -178°; C4-C5-C6-C7 175°; C6-C7-C8-C9 -40°; C10-C11-C12-F13 133° | 0.00
2: O1-N2-C4-C5 -2°; C4-C5-C6-C7 -175°; C6-C7-C8-C9 -141°; C10-C11-C12-F13 -140° | 0.02
3: O1-N2-C4-C5 -179°; C4-C5-C6-C7 -179°; C6-C7-C8-C9 -87°; C10-C11-C12-F13 -32° | 1.81
4: O1-N2-C4-C5 179°; C4-C5-C6-C7 -39°; C6-C7-C8-C9 -48°; C10-C11-C12-F13 -95° | 3.92
5: O1-N2-C4-C5 -1°; C4-C5-C6-C7 -38°; C6-C7-C8-C9 -46°; C10-C11-C12-F13 -167° | 3.93

### O=[N+]([O-])/C=C\C=C/c1ccc(C(F)(F)F)cc1

1: O1-N2-C4-C5 -173°; C4-C5-C6-C7 -171°; C6-C7-C8-C9 -140°; C10-C11-C12-F13 -69° | 0.00
2: O1-N2-C4-C5 7°; C4-C5-C6-C7 -171°; C6-C7-C8-C9 41°; C10-C11-C12-F13 -154° | 0.00
3: O1-N2-C4-C5 -174°; C4-C5-C6-C7 -170°; C6-C7-C8-C9 -142°; C10-C11-C12-F13 -12° | 0.01
4: O1-N2-C4-C5 -42°; C4-C5-C6-C7 -48°; C6-C7-C8-C9 -50°; C10-C11-C12-F13 29° | 4.80

### O=[N+]([O-])/C=C\C=C\c1ccc(C(F)(F)F)cc1

1: O1-N2-C4-C5 -2°; C4-C5-C6-C7 180°; C6-C7-C8-C9 -179°; C10-C11-C12-F13 -163° | 0.00
2: O1-N2-C4-C5 -167°; C4-C5-C6-C7 -34°; C6-C7-C8-C9 171°; C10-C11-C12-F13 -140° | 6.38
3: O1-N2-C4-C5 35°; C4-C5-C6-C7 34°; C6-C7-C8-C9 171°; C10-C11-C12-F13 -141° | 6.67

### O=[N+]([O-])/C=C/C=C/c1ccc(F)cc1

1: O1-N2-C4-C5 180°; C4-C5-C6-C7 -180°; C6-C7-C8-C9 -179° | 0.00
2: O1-N2-C4-C5 1°; C4-C5-C6-C7 -29°; C6-C7-C8-C9 170° | 3.36